# Calculated electron affinities of radicals (gas phase, 298.15 K, ±1.8 kJ/mol)

| radical | anion | electron affinity (kJ/mol) |
| --- | --- | --- |
| CSC(C)C[O] | CSC(C)C[O-] | 205.9 |